Electron affinities of radicals (computed, isolated molecules, 298.15 K, from a machine-learned potential, ±0.6 kcal/mol)

radical	anion	electron affinity (kcal/mol)
O=C([N]C(C(=O)O)[N+](=O)[O-])c1ccccc1	O=C([N-]C(C(=O)O)[N+](=O)[O-])c1ccccc1	104.5
[O]C(=O)C(NC(=O)c1ccccc1)[N+](=O)[O-]	O=C(NC(C(=O)[O-])[N+](=O)[O-])c1ccccc1	109.5